Isomers, computed (isolated molecules, 298.15 K)

C10H17NO (±0.2 kcal/mol):

{"isomer": "CC(C)(C)/C=C/[C@@H]1C[C@H]1C(N)=O", "delta_h_relative_to_the_lowest_isomer_listed_kcal_per_mol": 0.0}
{"isomer": "CC(C)(C)/C=C/[C@@H]1C[C@@H]1C(N)=O", "delta_h_relative_to_the_lowest_isomer_listed_kcal_per_mol": 0.0}
{"isomer": "CC(C)(C)/C=C\\[C@@H]1C[C@H]1C(N)=O", "delta_h_relative_to_the_lowest_isomer_listed_kcal_per_mol": 3.2}
{"isomer": "CC(C)(C)/C=C\\[C@@H]1C[C@@H]1C(N)=O", "delta_h_relative_to_the_lowest_isomer_listed_kcal_per_mol": 4.3}

C13H16O3 (±0.7 kcal/mol):

{"isomer": "COc1ccc(C(=O)C(=O)C(C)(C)C)cc1", "delta_h_relative_to_the_lowest_isomer_listed_kcal_per_mol": 0.0}
{"isomer": "C=C(CO/C=C/CO)c1ccc(OC)cc1", "delta_h_relative_to_the_lowest_isomer_listed_kcal_per_mol": 38.9}

C3H9NO2S (±0.3 kcal/mol):

{"isomer": "NCC(O)(O)CS", "delta_h_relative_to_the_lowest_isomer_listed_kcal_per_mol": 0.0}
{"isomer": "CSC(O)(O)CN", "delta_h_relative_to_the_lowest_isomer_listed_kcal_per_mol": 5.3}
{"isomer": "CS[C@@](N)(O)CO", "delta_h_relative_to_the_lowest_isomer_listed_kcal_per_mol": 8.3}
{"isomer": "CO[C@@](N)(O)CS", "delta_h_relative_to_the_lowest_isomer_listed_kcal_per_mol": 8.5}
{"isomer": "C[C@@H](N)S(C)(=O)=O", "delta_h_relative_to_the_lowest_isomer_listed_kcal_per_mol": 11.1}
{"isomer": "CS(=O)(=O)CCN", "delta_h_relative_to_the_lowest_isomer_listed_kcal_per_mol": 15.2}
{"isomer": "C[S@@](=O)[C@](C)(N)O", "delta_h_relative_to_the_lowest_isomer_listed_kcal_per_mol": 16.6}
{"isomer": "C[S@@](=O)C[C@H](N)O", "delta_h_relative_to_the_lowest_isomer_listed_kcal_per_mol": 21.2}

C12H15N3O2 (±0.7 kcal/mol):

{"isomer": "O=C(N[C@H]1C[C@H]2COC[C@H]2C1)c1cnccn1", "delta_h_relative_to_the_lowest_isomer_listed_kcal_per_mol": 0.0}
{"isomer": "COC[C@@H](N)C(=O)NCc1ccc(C#N)cc1", "delta_h_relative_to_the_lowest_isomer_listed_kcal_per_mol": 3.6}
{"isomer": "O=C(OC1CC1)[C@@H]1CCCc2nncnc2C1", "delta_h_relative_to_the_lowest_isomer_listed_kcal_per_mol": 35.2}
{"isomer": "CC(C)(CC(=O)O)c1cnc2c(n1)[C@@H]1NC[C@H]21", "delta_h_relative_to_the_lowest_isomer_listed_kcal_per_mol": 37.1}
{"isomer": "O=C(c1cc2c(nn1)OC2)[C@@H]1CCCCCN1", "delta_h_relative_to_the_lowest_isomer_listed_kcal_per_mol": 65.7}